Acidities of CN(C)CC=CS, computed (gas phase, 298.15 K, from a machine-learned potential, ±0.019 eV)

ion formed: atom; deprotonation enthalpy (eV)
- CN(C)CC=C[S-]: S; 14.866